# Conformers (calculated, isolated molecules, atoms numbered as in the SMILES, hydrogens last, from a machine-learned potential, ±0.4 kJ/mol)

## C=CO[C@@H](/C=C/CC#N)c1ccccc1

| conformer | shape | relative energy (kJ/mol) |
| --- | --- | --- |
| 1 | C1-C2-O3-C4 4°; C2-O3-C4-C5 162°; O3-C4-C5-C6 128°; C5-C6-C7-C8 -1°; O3-C4-C10-C11 149° | 0.0 |
| 2 | C1-C2-O3-C4 3°; C2-O3-C4-C5 162°; O3-C4-C5-C6 128°; C5-C6-C7-C8 121°; O3-C4-C10-C11 146° | 3.2 |
| 3 | C1-C2-O3-C4 3°; C2-O3-C4-C5 165°; O3-C4-C5-C6 1°; C5-C6-C7-C8 -121°; O3-C4-C10-C11 141° | 3.4 |
| 4 | C1-C2-O3-C4 3°; C2-O3-C4-C5 164°; O3-C4-C5-C6 -1°; C5-C6-C7-C8 122°; O3-C4-C10-C11 144° | 3.5 |
| 5 | C1-C2-O3-C4 0°; C2-O3-C4-C5 77°; O3-C4-C5-C6 -132°; C5-C6-C7-C8 -2°; O3-C4-C10-C11 -38° | 5.6 |

## C=CO[C@@H](/C=C\CC#N)c1ccccc1

| conformer | shape | relative energy (kJ/mol) |
| --- | --- | --- |
| 1 | C1-C2-O3-C4 4°; C2-O3-C4-C5 165°; O3-C4-C5-C6 -124°; C5-C6-C7-C8 -92°; O3-C4-C10-C11 158° | 0.0 |
| 2 | C1-C2-O3-C4 0°; C2-O3-C4-C5 74°; O3-C4-C5-C6 -175°; C5-C6-C7-C8 57°; O3-C4-C10-C11 121° | 2.1 |
| 3 | C1-C2-O3-C4 4°; C2-O3-C4-C5 165°; O3-C4-C5-C6 -136°; C5-C6-C7-C8 137°; O3-C4-C10-C11 152° | 2.9 |
| 4 | C1-C2-O3-C4 0°; C2-O3-C4-C5 76°; O3-C4-C5-C6 -136°; C5-C6-C7-C8 -110°; O3-C4-C10-C11 168° | 3.5 |

## C=CO[C@@H](/C=C\CC#N)c1cccs1

| conformer | shape | relative energy (kJ/mol) |
| --- | --- | --- |
| 1 | C1-C2-O3-C4 2°; C2-O3-C4-C5 165°; O3-C4-C5-C6 -121°; C5-C6-C7-C8 -72°; O3-C4-C10-C11 148° | 0.0 |
| 2 | C1-C2-O3-C4 -1°; C2-O3-C4-C5 73°; O3-C4-C5-C6 44°; C5-C6-C7-C8 -101°; O3-C4-C10-C11 -137° | 2.0 |
| 3 | C1-C2-O3-C4 -6°; C2-O3-C4-C5 75°; O3-C4-C5-C6 27°; C5-C6-C7-C8 151°; O3-C4-C10-C11 89° | 3.0 |
| 4 | C1-C2-O3-C4 5°; C2-O3-C4-C5 163°; O3-C4-C5-C6 -142°; C5-C6-C7-C8 135°; O3-C4-C10-C11 -27° | 3.4 |
| 5 | C1-C2-O3-C4 5°; C2-O3-C4-C5 163°; O3-C4-C5-C6 -139°; C5-C6-C7-C8 -116°; O3-C4-C10-C11 -28° | 4.0 |

## C=CO[C@@H](/C=C/CC(=O)O)N(C)C

| conformer | shape | relative energy (kJ/mol) |
| --- | --- | --- |
| 1 | C1-C2-O3-C4 -16°; C2-O3-C4-C5 88°; O3-C4-C5-C6 -7°; C5-C6-C7-C8 119°; C6-C7-C8-O9 -3° | 0.0 |
| 2 | C1-C2-O3-C4 -13°; C2-O3-C4-C5 86°; O3-C4-C5-C6 -2°; C5-C6-C7-C8 -118°; C6-C7-C8-O9 -90° | 1.3 |
| 3 | C1-C2-O3-C4 -5°; C2-O3-C4-C5 80°; O3-C4-C5-C6 152°; C5-C6-C7-C8 115°; C6-C7-C8-O9 -128° | 3.9 |
| 4 | C1-C2-O3-C4 -169°; C2-O3-C4-C5 84°; O3-C4-C5-C6 0°; C5-C6-C7-C8 119°; C6-C7-C8-O9 90° | 5.3 |
| 5 | C1-C2-O3-C4 -176°; C2-O3-C4-C5 72°; O3-C4-C5-C6 -122°; C5-C6-C7-C8 -127°; C6-C7-C8-O9 -8° | 7.1 |

## C=CO[C@@H](/C=C\CC(=O)O)N(C)C

| conformer | shape | relative energy (kJ/mol) |
| --- | --- | --- |
| 1 | C1-C2-O3-C4 3°; C2-O3-C4-C5 132°; O3-C4-C5-C6 -164°; C5-C6-C7-C8 -99°; C6-C7-C8-O9 -110°; hydrogen bond O10-H···N11 1.79 Å | 0.0 |
| 2 | C1-C2-O3-C4 -4°; C2-O3-C4-C5 80°; O3-C4-C5-C6 154°; C5-C6-C7-C8 69°; C6-C7-C8-O9 100°; hydrogen bond O10-H···N11 1.78 Å | 6.4 |
| 3 | C1-C2-O3-C4 -164°; C2-O3-C4-C5 66°; O3-C4-C5-C6 48°; C5-C6-C7-C8 98°; C6-C7-C8-O9 107°; hydrogen bond O10-H···N11 1.81 Å | 9.0 |
| 4 | C1-C2-O3-C4 -168°; C2-O3-C4-C5 111°; O3-C4-C5-C6 -3°; C5-C6-C7-C8 73°; C6-C7-C8-O9 16° | 11.0 |
| 5 | C1-C2-O3-C4 -9°; C2-O3-C4-C5 77°; O3-C4-C5-C6 22°; C5-C6-C7-C8 125°; C6-C7-C8-O9 -115° | 11.3 |

## C=CO[C@@H](/C=C/CC(=O)O)Oc1ccccc1

| conformer | shape | relative energy (kJ/mol) |
| --- | --- | --- |
| 1 | C1-C2-O3-C4 176°; C2-O3-C4-C5 -62°; O3-C4-C5-C6 132°; C5-C6-C7-C8 127°; C6-C7-C8-O9 8° | 0.0 |
| 2 | C1-C2-O3-C4 177°; C2-O3-C4-C5 -61°; O3-C4-C5-C6 133°; C5-C6-C7-C8 119°; C6-C7-C8-O9 -124° | 2.1 |
| 3 | C1-C2-O3-C4 6°; C2-O3-C4-C5 164°; O3-C4-C5-C6 125°; C5-C6-C7-C8 129°; C6-C7-C8-O9 10° | 3.8 |
| 4 | C1-C2-O3-C4 163°; C2-O3-C4-C5 76°; O3-C4-C5-C6 -115°; C5-C6-C7-C8 -124°; C6-C7-C8-O9 -7° | 4.9 |
| 5 | C1-C2-O3-C4 5°; C2-O3-C4-C5 167°; O3-C4-C5-C6 -119°; C5-C6-C7-C8 116°; C6-C7-C8-O9 -138° | 4.9 |